Geometry and vibrations of O=C(c1ccncc1)c1ccccc1CCO, C14H13NO2, computed (gas phase, Å, at the energy minimum)

Frequencies (harmonic, cm-1): 38, 51, 70, 89, 110, 142, 166, 199, 230, 263, 272, 377, 386, 401, 438, 442, 462, 518, 537, 586, 599, 652, 673, 707, 717, 759, 768, 788, 796, 861, 872, 896, 899, 950, 975, 977, 991, 1006, 1007, 1009, 1042, 1074, 1088, 1104, 1123, 1129, 1180, 1185, 1194, 1225, 1238, 1255, 1274, 1299, 1320, 1336, 1358, 1369, 1390, 1439, 1464, 1481, 1495, 1522, 1525, 1531, 1604, 1620, 1640, 1649, 1708, 3004, 3050, 3067, 3112, 3173, 3178, 3182, 3185, 3196, 3207, 3210, 3215, 3728
Zero-point energy: 634 kJ/mol
Entropy at 298.15 K (vibrations below 60 cm^-1 counted as 60): 499.9 J/(mol K)
Rotational constants (GHz): 0.831, 0.317, 0.253

30
O=C(c1ccncc1)c1ccccc1CCO C14H13NO2
O 0.0011 1.9338 0.4404
C -0.3788 0.7742 0.4733
C -1.2192 0.3191 1.6251
C -1.9540 1.2607 2.3406
C -2.6957 0.8348 3.4330
N -2.7312 -0.4334 3.8570
C -2.0094 -1.3228 3.1740
C -1.2492 -1.0046 2.0532
C -0.0384 -0.2065 -0.5940
C -1.0591 -1.0370 -1.0711
C -0.8238 -1.9250 -2.1081
C 0.4542 -2.0156 -2.6496
C 1.4727 -1.2084 -2.1635
C 1.2495 -0.2796 -1.1462
C 2.3949 0.5886 -0.7007
C 2.6481 1.7476 -1.6659
O 1.5023 2.5296 -1.9116
H -1.9383 2.2986 2.0425
H -3.2873 1.5404 4.0011
H -2.0408 -2.3415 3.5378
H -0.6859 -1.7709 1.5409
H -2.0469 -0.9654 -0.6366
H -1.6251 -2.5442 -2.4841
H 0.6569 -2.7165 -3.4471
H 2.4672 -1.2909 -2.5829
H 3.3031 -0.0160 -0.6575
H 2.2211 0.9843 0.2982
H 3.4629 2.3606 -1.2663
H 2.9705 1.3539 -2.6310
H 0.9788 2.5522 -1.1011